Reaction energies (calculated, gas phase, 298.15 K, machine-learned potential, ±0.8 kcal/mol)

reaction,type,heat of reaction (kcal/mol)
Nc1ccc(C(CO)CCCl)cc1 = Nc1ccc(C(C=O)CCCl)cc1 + [H][H],loss of hydrogen from the alcohol,16.9
Nc1ccc(C(CO)CCCl)cc1 + ClCl = Nc1ccc(C(CO)C(Cl)CCl)cc1 + Cl,chlorination of a saturated carbon,-29.4
Nc1ccc(CC(CO)C(F)(F)F)cc1 = Nc1ccc(CC(C=O)C(F)(F)F)cc1 + [H][H],loss of hydrogen from the alcohol,20.1
Nc1ccc(CC(CO)C(F)(F)F)cc1 + C = CC(F)(F)F + Nc1ccc(CCCO)cc1,exchange of groups with methane,2.0
O=C(O)CC(CO)C1CCC1 + ClCl = O=C(O)CC(CO)C1(Cl)CCC1 + Cl,chlorination of a saturated carbon,-32.3
O=C(O)CC(CO)C1CCC1 + C = CCC(=O)O + OCCC1CCC1,exchange of groups with methane,5.5
O=CC(CO)CC(F)F + ClCl = O=CC(CC(F)F)C(O)Cl + Cl,chlorination of a saturated carbon,-32.0
O=CC(CO)CC(F)F = C=C(C=O)CC(F)F + O,loss of water,4.5
O=CCC(CO)Cc1ccccc1 = C=C(CC=O)Cc1ccccc1 + O,loss of water,8.1
O=CCC(CO)Cc1ccccc1 + C#N = N#CC(O)CC(CO)Cc1ccccc1,addition of hydrogen cyanide to the carbonyl group,-14.7
O=[N+]([O-])CC(CO)CCl = O=CC(CCl)C[N+](=O)[O-] + [H][H],loss of hydrogen from the alcohol,19.0
O=[N+]([O-])CC(CO)CCl + C = CC(CO)CCl + C[N+](=O)[O-],exchange of groups with methane,3.4
O=[N+]([O-])c1ccc(CC(CO)c2ccco2)cc1 = C=C(Cc1ccc([N+](=O)[O-])cc1)c1ccco1 + O,loss of water,5.6
O=[N+]([O-])c1ccc(CC(CO)c2ccco2)cc1 + O[N+](=O)[O-] = O=[N+]([O-])c1ccc(CC(CO)c2ccco2)cc1[N+](=O)[O-] + O,nitration of the aromatic ring with nitric acid,-20.1
OCC(CB(O)O)c1ccco1 + O[N+](=O)[O-] = O=[N+]([O-])c1coc(C(CO)CB(O)O)c1 + O,nitration of the aromatic ring with nitric acid,-26.8
OCC(CB(O)O)c1ccco1 + O[N+](=O)[O-] = O=[N+]([O-])c1ccoc1C(CO)CB(O)O + O,nitration of the aromatic ring with nitric acid,-28.9